Calculated positions (Å), relaxed molecules. Atoms in the order of the SMILES, hydrogens last

## C=C(CO/C=C\C(C)=O)C(C)C

Double bonds: C1=C2, C5=C6, C7=O9

{"atoms": ["C", "C", "C", "O", "C", "C", "C", "C", "O", "C", "C", "C", "H", "H", "H", "H", "H", "H", "H", "H", "H", "H", "H", "H", "H", "H", "H", "H"],
 "positions": [[0.016, 2.092, 1.989], [-0.182, 1.377, 0.879], [0.788, 1.52, -0.262], [1.187, 0.254, -0.799], [1.942, -0.49, 0.034], [2.294, -1.763, -0.198], [1.926, -2.617, -1.341], [1.02, -2.083, -2.42], [2.359, -3.756, -1.395], [-1.337, 0.429, 0.662], [-2.131, 0.813, -0.588], [-2.26, 0.32, 1.865], [0.878, 2.739, 2.081], [-0.669, 2.066, 2.823], [0.333, 2.038, -1.103], [1.67, 2.081, 0.054], [2.273, 0.014, 0.936], [2.927, -2.237, 0.537], [1.464, -1.204, -2.884], [0.071, -1.763, -1.991], [0.859, -2.863, -3.157], [-0.9, -0.558, 0.48], [-2.969, 0.13, -0.723], [-2.53, 1.824, -0.492], [-1.52, 0.768, -1.489], [-2.744, 1.275, 2.075], [-3.041, -0.412, 1.667], [-1.723, 0.006, 2.759]]}

## C[S@](=O)[C@H]1N[C@H]1C(F)F

Double bond: S2=O3

{"atoms": ["C", "S", "O", "C", "N", "C", "C", "F", "F", "H", "H", "H", "H", "H", "H", "H"],
 "positions": [[-1.527, 1.188, 1.75], [-1.092, 0.904, 0.032], [-1.791, -0.347, -0.37], [0.601, 0.392, 0.386], [0.812, -1.021, 0.667], [1.349, -0.442, -0.575], [0.79, -0.838, -1.907], [1.473, -1.925, -2.355], [1.02, 0.166, -2.797], [-0.944, 2.022, 2.137], [-1.337, 0.277, 2.314], [-2.585, 1.432, 1.764], [1.138, 1.101, 1.005], [-0.064, -1.501, 0.444], [2.427, -0.343, -0.593], [-0.271, -1.067, -1.902]]}

## CC(=O)[C@H](c1ccccc1)c1ccncc1

Double bond: C2=O3
Aromatic bonds: C5:C6, C5:C10, C6:C7, C7:C8, C8:C9, C9:C10, C11:C12, C11:C16, C12:C13, C13:N14, N14:C15, C15:C16

{"atoms": ["C", "C", "O", "C", "C", "C", "C", "C", "C", "C", "C", "C", "C", "N", "C", "C", "H", "H", "H", "H", "H", "H", "H", "H", "H", "H", "H", "H", "H"],
 "positions": [[-1.342, 0.675, 2.814], [-0.394, 1.079, 1.717], [0.54, 1.823, 1.906], [-0.669, 0.444, 0.351], [-0.074, -0.954, 0.332], [1.165, -1.231, 0.908], [1.702, -2.513, 0.839], [1.007, -3.531, 0.198], [-0.233, -3.264, -0.371], [-0.769, -1.984, -0.303], [-0.192, 1.29, -0.803], [1.156, 1.558, -1.029], [1.51, 2.342, -2.118], [0.636, 2.863, -2.984], [-0.652, 2.601, -2.761], [-1.109, 1.833, -1.695], [-2.319, 1.123, 2.625], [-0.966, 1.015, 3.774], [-1.473, -0.407, 2.819], [-1.754, 0.333, 0.259], [1.711, -0.449, 1.418], [2.664, -2.714, 1.29], [1.425, -4.526, 0.147], [-0.784, -4.05, -0.868], [-1.733, -1.778, -0.75], [1.92, 1.172, -0.373], [2.553, 2.564, -2.306], [-1.355, 3.024, -3.466], [-2.169, 1.66, -1.573]]}

## COC(=O)C[SiH2]Cl

Double bond: C3=O4

{"atoms": ["C", "O", "C", "O", "C", "Si", "Cl", "H", "H", "H", "H", "H", "H", "H"],
 "positions": [[1.343, 0.616, 2.029], [0.8, -0.312, 1.081], [-0.387, 0.049, 0.573], [-0.978, 1.048, 0.897], [-0.859, -0.92, -0.467], [-0.723, -0.184, -2.181], [1.218, 0.371, -2.514], [1.475, 1.59, 1.568], [2.298, 0.198, 2.326], [0.681, 0.711, 2.885], [-0.297, -1.85, -0.418], [-1.917, -1.123, -0.293], [-1.568, 1.008, -2.306], [-1.087, -1.201, -3.178]]}

## C=CO[C@H](/C=C\NC(C)=O)CO

Double bonds: C1=C2, C5=C6, C8=O10

{"atoms": ["C", "C", "O", "C", "C", "C", "N", "C", "C", "O", "C", "O", "H", "H", "H", "H", "H", "H", "H", "H", "H", "H", "H", "H", "H"],
 "positions": [[-1.081, 2.432, -1.205], [-1.604, 1.256, -0.871], [-1.33, 0.507, 0.237], [-0.467, 1.093, 1.225], [0.98, 1.094, 0.834], [1.597, 0.18, 0.076], [0.98, -0.904, -0.533], [1.681, -1.804, -1.299], [0.854, -2.923, -1.878], [2.879, -1.716, -1.475], [-0.706, 0.27, 2.478], [-2.048, 0.337, 2.907], [-0.328, 2.936, -0.622], [-1.419, 2.899, -2.117], [-2.338, 0.756, -1.486], [-0.814, 2.114, 1.406], [1.589, 1.89, 1.24], [2.654, 0.235, -0.132], [-0.019, -0.99, -0.448], [1.065, -3.833, -1.318], [-0.215, -2.726, -1.839], [1.161, -3.085, -2.907], [-0.395, -0.763, 2.285], [-0.092, 0.663, 3.285], [-2.593, 0.082, 2.158]]}

## CN(C)C(=O)CCC(=O)Br

Double bonds: C4=O5, C8=O9

{"atoms": ["C", "N", "C", "C", "O", "C", "C", "C", "O", "Br", "H", "H", "H", "H", "H", "H", "H", "H", "H", "H"],
 "positions": [[-0.608, -1.336, -2.211], [-0.515, -0.206, -1.308], [-1.587, 0.761, -1.401], [0.399, -0.236, -0.304], [1.227, -1.128, -0.194], [0.381, 0.919, 0.688], [1.364, 0.655, 1.812], [0.89, -0.462, 2.699], [-0.172, -0.978, 2.705], [2.258, -0.986, 4.008], [-1.512, -1.915, -2.011], [0.26, -1.968, -2.066], [-0.641, -0.981, -3.241], [-1.323, 1.691, -0.912], [-1.775, 0.977, -2.452], [-2.512, 0.38, -0.959], [0.656, 1.842, 0.174], [-0.622, 1.055, 1.09], [1.483, 1.532, 2.452], [2.346, 0.386, 1.432]]}